Computed positions (Å), relaxed molecules. Atoms in no particular order

atom x y z
C1 0.44 -3.07 -1.54
H2 -2.41 0.52 1.37
H3 -0.06 3.81 -0.41
C4 -1.43 0.33 0.95
C5 -0.61 1.41 0.65
H6 -0.88 4.63 0.93
C7 0.66 1.19 0.12
N8 -0.15 -2.42 -2.46
H9 -1.65 -1.80 0.93
H10 2.06 -0.27 -0.54
C11 0.73 -2.60 -0.13
H12 1.32 2.02 -0.12
H13 -0.42 -1.50 -2.12
O14 -1.12 2.64 0.93
C15 -0.30 3.76 0.65
H16 0.62 3.73 1.23
C17 -0.99 -0.96 0.70
H18 0.78 -4.08 -1.77
H19 0.26 -3.31 0.56
C20 1.08 -0.11 -0.12
H21 1.81 -2.70 0.04
C22 0.27 -1.21 0.17

Bonds of each atom but hydrogen, with their lengths:
C1: N8 1.27, C11 1.51, H18 1.09
C4: H2 1.08, C5 1.39, C17 1.39
C5: C4 1.39, C7 1.39, O14 1.36
C7: C5 1.39, H12 1.09, C20 1.39
N8: C1 1.27, H13 1.02
C11: C1 1.51, H19 1.10, H21 1.10, C22 1.49
O14: C5 1.36, C15 1.42
C15: H3 1.09, H6 1.08, O14 1.42, H16 1.09
C17: C4 1.39, H9 1.09, C22 1.39
C20: C7 1.39, H10 1.08, C22 1.40
C22: C11 1.49, C17 1.39, C20 1.40

Double bond: C1=N8
Aromatic bonds: C4:C5, C4:C17, C5:C7, C7:C20, C17:C22, C20:C22

SMILES: COc1ccc(CC=N)cc1

Atoms in the order of the SMILES: C15, O14, C5, C4, C17, C22, C11, C1, N8, C20, C7

---

atom x y z
H1 0.66 1.13 -0.68
N2 -2.79 1.56 0.08
B3 1.61 -0.77 -0.29
H4 -1.05 -0.96 0.78
H5 -0.27 0.39 1.56
C6 -1.88 0.89 0.33
C7 0.34 0.10 -0.50
H8 2.45 -0.78 -1.12
C9 -0.71 0.06 0.62
H10 1.76 -1.43 0.70
H11 -0.12 -0.20 -1.46

Bonds of each atom but hydrogen, with their lengths:
N2: C6 1.16
B3: C7 1.55, H8 1.18, H10 1.20
C6: N2 1.16, C9 1.46
C7: H1 1.09, B3 1.55, C9 1.54, H11 1.11
C9: H4 1.09, H5 1.09, C6 1.46, C7 1.54

Triple bond: N2#C6

SMILES: BCCC#N

Atoms in the order of the SMILES: B3, C7, C9, C6, N2

---

atom x y z
H1 1.79 -1.06 -0.58
H2 2.01 -1.51 2.16
H3 -0.99 -0.50 1.01
H4 0.50 1.47 -0.80
C5 -0.35 -0.36 0.14
H6 -0.41 -0.90 -1.98
C7 -0.40 1.17 -0.26
B8 1.14 -0.71 0.36
H9 -2.51 0.97 -0.74
H10 1.24 0.04 2.48
H11 -1.55 1.32 -2.20
H12 2.83 -0.06 1.67
H13 -1.89 -1.41 -1.15
C14 1.84 -0.51 1.75
C15 -1.55 0.82 -1.23
C16 -1.11 -0.65 -1.17
H17 -0.58 1.88 0.54

Bonds of each atom but hydrogen, with their lengths:
C5: H3 1.09, C7 1.58, B8 1.55, C16 1.54
C7: H4 1.09, C5 1.58, C15 1.54, H17 1.08
B8: H1 1.20, C5 1.55, C14 1.57
C14: H2 1.09, B8 1.57, H10 1.09, H12 1.09
C15: C7 1.54, H9 1.09, H11 1.09, C16 1.54
C16: C5 1.54, H6 1.10, H13 1.09, C15 1.54

SMILES: CBC1CCC1

Atoms in the order of the SMILES: C14, B8, C5, C16, C15, C7

---

atom x y z
H1 -2.59 1.15 -2.78
H2 -0.05 -0.93 2.03
H3 -1.83 0.34 1.36
C4 -2.34 0.83 -0.67
H5 2.35 -0.81 0.16
H6 -3.22 1.39 -0.39
C7 1.89 0.97 1.22
C8 -0.86 -0.05 -2.35
H9 1.32 1.46 0.43
H10 2.40 -1.00 1.91
C11 -0.43 -0.50 -0.02
C12 -1.56 0.23 0.32
C13 -0.08 -0.64 -1.36
H14 -0.59 -0.17 -3.39
Br15 1.11 1.59 2.90
C16 0.42 -1.08 1.07
C17 1.84 -0.54 1.09
H18 2.91 1.34 1.22
H19 0.78 -1.24 -1.64
C20 -1.99 0.69 -2.01
Br21 0.52 -3.04 0.90

Bonds of each atom but hydrogen, with their lengths:
C4: H6 1.08, C12 1.40, C20 1.39
C7: H9 1.09, Br15 1.95, C17 1.52, H18 1.09
C8: C13 1.39, H14 1.08, C20 1.39
C11: C12 1.39, C13 1.39, C16 1.50
C12: H3 1.08, C4 1.40, C11 1.39
C13: C8 1.39, C11 1.39, H19 1.09
Br15: C7 1.95
C16: H2 1.08, C11 1.50, C17 1.52, Br21 1.97
C17: H5 1.09, C7 1.52, H10 1.09, C16 1.52
C20: H1 1.08, C4 1.39, C8 1.39
Br21: C16 1.97

Aromatic bonds: C4:C12, C4:C20, C8:C13, C8:C20, C11:C12, C11:C13

SMILES: BrCC[C@H](Br)c1ccccc1

Atoms in the order of the SMILES: Br15, C7, C17, C16, Br21, C11, C13, C8, C20, C4, C12

---

atom x y z
H1 2.82 -4.17 1.40
C2 0.59 -2.11 2.86
C3 -0.44 0.12 -0.59
H4 -2.82 2.68 -0.77
O5 0.57 -0.90 -0.63
C6 1.76 -2.61 0.40
C7 0.83 -1.58 0.53
C8 -1.08 1.50 -2.56
C9 1.51 -3.13 2.75
C10 -0.90 0.31 -2.01
H11 -1.28 -0.25 0.00
C12 -2.23 3.35 -1.43
H13 -0.47 -0.52 1.89
C14 2.10 -3.38 1.51
C15 0.11 1.39 0.00
H16 0.70 1.29 0.90
H17 0.13 -1.90 3.82
H18 0.35 3.47 -0.10
C19 -0.87 2.79 -1.82
H20 -1.07 -0.60 -2.57
H21 -1.44 1.58 -3.58
C22 -0.07 2.58 -0.56
H23 2.21 -2.79 -0.57
H24 1.78 -3.73 3.60
O25 -2.65 4.42 -1.78
H26 -0.39 3.53 -2.46
C27 0.24 -1.32 1.76

Bonds of each atom but hydrogen, with their lengths:
C2: C9 1.38, H17 1.09, C27 1.40
C3: O5 1.44, C10 1.50, H11 1.09, C15 1.50
O5: C3 1.44, C7 1.37
C6: C7 1.39, C14 1.39, H23 1.08
C7: O5 1.37, C6 1.39, C27 1.39
C8: C10 1.32, C19 1.50, H21 1.08
C9: C2 1.38, C14 1.40, H24 1.07
C10: C3 1.50, C8 1.32, H20 1.08
C12: H4 1.11, C19 1.52, O25 1.20
C14: H1 1.07, C6 1.39, C9 1.40
C15: C3 1.50, H16 1.08, C22 1.33
C19: C8 1.50, C12 1.52, C22 1.51, H26 1.09
C22: C15 1.33, H18 1.09, C19 1.51
O25: C12 1.20
C27: C2 1.40, C7 1.39, H13 1.08

Double bonds: C8=C10, C12=O25, C15=C22
Aromatic bonds: C2:C9, C2:C27, C6:C7, C6:C14, C7:C27, C9:C14

SMILES: O=C[C@@H]1C=C[C@@H](Oc2ccccc2)C=C1

Atoms in the order of the SMILES: O25, C12, C19, C8, C10, C3, O5, C7, C27, C2, C9, C14, C6, C15, C22

---

atom x y z
H1 -0.25 -0.39 2.37
C2 0.62 2.34 -1.35
H3 0.38 2.18 1.62
O4 0.86 3.49 -1.05
H5 -1.77 -2.67 -0.92
C6 -0.10 -0.01 1.37
C7 -0.19 -0.75 0.22
H8 0.57 -3.19 -0.76
Si9 -0.57 -2.54 -0.09
H10 -0.79 -3.15 1.24
C11 0.23 1.32 0.99
C12 0.32 1.31 -0.37
O13 0.07 0.06 -0.85
H14 0.61 2.00 -2.40

Bonds of each atom but hydrogen, with their lengths:
C2: O4 1.21, C12 1.45, H14 1.10
O4: C2 1.21
C6: H1 1.08, C7 1.37, C11 1.42
C7: C6 1.37, Si9 1.86, O13 1.37
Si9: H5 1.46, C7 1.86, H8 1.47, H10 1.48
C11: H3 1.08, C6 1.42, C12 1.36
C12: C2 1.45, C11 1.36, O13 1.36
O13: C7 1.37, C12 1.36

Double bond: C2=O4
Aromatic bonds: C6:C7, C6:C11, C7:O13, C11:C12, C12:O13

SMILES: O=Cc1ccc([SiH3])o1

Atoms in the order of the SMILES: O4, C2, C12, C11, C6, C7, Si9, O13